## Geometry, computed (isolated molecules, Å, at the energy minimum)

28
C11H15ClO
C -2.40 -2.10 -0.70
C 2.10 1.62 -0.51
H -4.34 0.42 0.45
H 2.96 1.85 0.12
C -1.25 -0.86 1.03
H -0.42 -2.55 0.00
Cl 2.05 0.94 2.60
C 1.37 0.40 0.02
H 0.12 1.48 1.40
H -2.36 0.77 1.87
H -4.37 -1.42 -1.21
H -0.34 -0.43 2.92
H 1.44 2.49 -0.48
C -3.49 -0.23 0.34
H 3.07 2.33 -2.29
C -0.04 -0.61 1.88
H 0.62 -1.48 1.88
H 1.70 1.24 -2.59
H 0.55 0.14 -0.66
H 3.77 0.21 -2.86
H -2.41 -2.91 -1.42
O 3.45 0.32 -1.97
C 0.76 0.59 1.39
C -1.28 -1.90 0.10
C 2.56 1.43 -1.94
C -2.37 -0.03 1.15
C -3.50 -1.26 -0.59
H 2.05 -0.46 0.05

Structure: OCCC[C@H](Cl)Cc1ccccc1

22
C7H12N2O
C -0.94 2.47 0.54
H -2.32 1.34 -0.53
H -1.56 -0.51 1.02
C -0.01 -1.87 0.61
C 0.15 -2.60 1.91
H -0.76 -0.30 -1.41
H -0.75 -2.50 2.52
H 1.40 1.44 -0.18
C -1.26 1.60 -0.59
C -0.39 0.33 -0.60
H -1.09 2.15 -1.51
C -0.51 -0.44 0.70
H 0.36 -3.65 1.73
H 1.13 0.51 -2.93
H 1.68 -0.21 -0.75
H 0.00 0.07 1.52
N 1.17 1.25 -2.24
C 1.06 0.68 -0.90
N -0.65 3.12 1.45
H 2.07 1.70 -2.36
O 0.25 -2.39 -0.46
H 0.97 -2.16 2.47

Structure: CC(=O)C[C@H](CN)CC#N

18
C6H10BrF
F -0.94 0.57 1.94
H 1.55 0.15 1.26
C 0.28 1.44 0.11
C -0.30 -1.44 -0.07
H 2.33 0.81 -0.17
H -0.19 -1.74 0.98
H 0.17 1.77 -0.92
C 1.05 -0.89 -0.51
H -1.84 1.62 0.48
H -0.55 -2.33 -0.64
C -1.41 -0.40 -0.16
H 0.53 2.32 0.71
H 1.83 -1.63 -0.38
C -1.04 0.87 0.57
H -1.59 -0.14 -1.21
C 1.40 0.40 0.21
Br 1.04 -0.59 -2.46
H -2.34 -0.80 0.24

Structure: F[C@@H]1CC[C@@H](Br)CC1